Calculated positions (Å), a relaxed molecule. Atoms in the order of the SMILES, hydrogens last

C=C(C)/C=C(/O)COC(C)=O

atom,x (Å),y (Å),z (Å)
C1,-1.778,0.369,-1.377
C2,-2.213,0.013,-0.161
C3,-3.635,0.252,0.265
C4,-1.370,-0.667,0.828
C5,-0.101,-0.365,1.145
O6,0.532,-1.086,2.110
C7,0.650,0.801,0.587
O8,1.557,0.452,-0.492
C9,2.709,-0.121,-0.129
C10,3.603,-0.351,-1.307
O11,2.981,-0.417,1.013
H12,-2.433,0.876,-2.072
H13,-0.775,0.139,-1.709
H14,-4.114,-0.691,0.534
H15,-4.214,0.717,-0.531
H16,-3.673,0.892,1.147
H17,-1.827,-1.470,1.397
H18,1.480,-0.901,2.043
H19,1.229,1.282,1.374
H20,-0.037,1.506,0.136
H21,3.738,0.575,-1.858
H22,3.132,-1.070,-1.975
H23,4.558,-0.735,-0.966

Bonds of each atom but hydrogen, with their lengths:
C1: C2 1.340, H12 1.081, H13 1.081
C2: C1 1.340, C3 1.504, C4 1.467
C3: C2 1.504, H14 1.091, H15 1.089, H16 1.090
C4: C2 1.467, C5 1.342, H17 1.085
C5: C4 1.342, O6 1.361, C7 1.495
O6: C5 1.361, H18 0.968
C7: C5 1.495, O8 1.452, H19 1.089, H20 1.083
O8: C7 1.452, C9 1.337
C9: O8 1.337, C10 1.497, O11 1.211
C10: C9 1.497, H21 1.086, H22 1.089, H23 1.084
O11: C9 1.211

Double bonds: C1=C2, C4=C5, C9=O11

C4=C5 E: C2 and O6 on opposite sides